Geometry and vibrations, calculated (isolated molecules, Å, at the energy minimum)

CNc1ccccn1, C6H8N2

Harmonic vibrations (cm^-1): 98, 172, 236, 240, 411, 432, 492, 536, 600, 639, 749, 787, 831, 862, 981, 999, 999, 1065, 1097, 1111, 1159, 1169, 1198, 1286, 1318, 1356, 1457, 1466, 1494, 1499, 1531, 1558, 1625, 1651, 3006, 3077, 3143, 3170, 3189, 3213, 3220, 3638
Zero-point energy: 84.0 kcal/mol
Entropy at 298.15 K (vibrations below 60 cm^-1 counted as 60): 346.6 J/(mol K)
Rotational constants (GHz): 5.121, 1.596, 1.230

16
C6H8N2
H -2.19 0.64 -1.82
H 1.91 -1.69 -1.26
C 2.32 -0.95 -0.58
H 2.50 -0.03 -1.15
H 0.07 -0.38 -1.73
N 1.45 -0.74 0.55
H -1.96 1.16 2.42
N -0.33 0.28 1.55
C -2.27 0.98 0.30
C -1.67 0.54 -0.87
C -1.55 0.83 1.48
H 1.88 -0.57 1.44
C 0.22 -0.15 0.41
H -3.25 1.43 0.31
C -0.41 -0.03 -0.83
H 3.28 -1.31 -0.22

C=CO[C@H](/C=C/S)c1cccs1, C9H10OS2

Harmonic vibrations (cm^-1): 44, 65, 67, 83, 129, 140, 220, 221, 236, 279, 288, 336, 419, 497, 547, 591, 638, 664, 697, 711, 715, 765, 799, 823, 839, 849, 876, 915, 963, 965, 970, 989, 1018, 1053, 1070, 1101, 1217, 1234, 1247, 1277, 1316, 1332, 1345, 1362, 1406, 1446, 1480, 1578, 1674, 1680, 2704, 3000, 3165, 3178, 3180, 3202, 3207, 3225, 3254, 3275
Zero-point energy: 103.7 kcal/mol
Entropy at 298.15 K (vibrations below 60 cm^-1 counted as 60): 471.6 J/(mol K)
Rotational constants (GHz): 0.897, 0.515, 0.382

22
C9H10OS2
C 0.59 0.03 0.05
O -1.51 1.18 -0.31
H -1.86 2.86 -1.34
C -1.27 1.96 -1.40
H 0.19 0.84 -2.49
H 3.80 -0.87 -0.13
S -1.95 -2.54 2.94
C -0.87 -0.09 -0.26
H -0.97 -0.57 -1.24
C 1.61 -0.74 -0.43
C -1.11 -1.57 1.76
C 2.77 0.64 1.02
H -2.73 -0.90 0.58
S 1.15 1.18 1.19
H 1.46 -1.53 -1.15
H 3.56 1.12 1.57
C -0.45 1.71 -2.42
H -0.04 -1.55 1.92
C -1.66 -0.90 0.74
C 2.87 -0.39 0.13
H -3.18 -2.34 2.47
H -0.40 2.45 -3.21

C=CO[C@H](/C=C\S)c1cccs1, C9H10OS2

Harmonic vibrations (cm^-1): 22, 29, 77, 92, 135, 150, 180, 199, 247, 272, 337, 425, 461, 510, 536, 596, 622, 647, 687, 711, 712, 751, 756, 799, 843, 844, 877, 915, 947, 958, 986, 989, 1031, 1063, 1068, 1100, 1206, 1228, 1235, 1250, 1314, 1339, 1359, 1379, 1404, 1451, 1483, 1581, 1661, 1679, 2715, 3026, 3173, 3173, 3204, 3207, 3209, 3225, 3255, 3268
Zero-point energy: 103.8 kcal/mol
Entropy at 298.15 K (vibrations below 60 cm^-1 counted as 60): 468.3 J/(mol K)
Rotational constants (GHz): 0.975, 0.533, 0.398

22
C9H10OS2
C -1.61 -0.91 -1.29
H 1.74 1.33 -0.42
H -2.94 -1.41 -3.00
C -2.35 -0.66 -2.48
C 0.08 1.49 2.37
C 2.23 -0.69 -0.15
O -0.39 1.43 1.10
H -2.72 1.10 -3.73
C -0.97 0.20 -0.83
H 1.21 -0.32 2.56
C -0.04 0.27 0.34
S 1.74 -2.33 0.26
S -1.26 1.56 -1.84
H -0.26 2.39 2.85
C -2.25 0.64 -2.89
H 2.96 -2.78 0.54
H 3.24 -0.56 -0.50
H -1.55 -1.87 -0.80
H -0.20 -0.62 0.95
C 0.84 0.59 3.01
H 1.10 0.80 4.03
C 1.39 0.35 -0.09

C=C(C)[C@H](O)C(=O)Cc1ccc(C(F)(F)F)cc1, C13H13F3O2

Harmonic vibrations (cm^-1): 6, 14, 34, 38, 64, 80, 100, 132, 175, 181, 222, 252, 285, 319, 324, 375, 397, 406, 415, 421, 459, 475, 508, 553, 576, 585, 603, 640, 648, 685, 736, 755, 767, 818, 846, 859, 873, 901, 930, 948, 978, 994, 995, 1039, 1040, 1072, 1091, 1106, 1130, 1162, 1179, 1207, 1208, 1218, 1224, 1270, 1311, 1320, 1335, 1341, 1354, 1359, 1414, 1427, 1450, 1457, 1472, 1485, 1503, 1559, 1630, 1668, 1706, 1762, 3012, 3028, 3065, 3100, 3125, 3138, 3142, 3180, 3186, 3209, 3213, 3232, 3702
Zero-point energy: 149.0 kcal/mol
Entropy at 298.15 K (vibrations below 60 cm^-1 counted as 60): 561.2 J/(mol K)
Rotational constants (GHz): 0.913, 0.184, 0.173

31
C13H13F3O2
C -1.27 2.29 0.74
F -3.58 2.98 2.12
C -0.32 0.76 -0.88
H 3.12 -0.43 2.31
H 3.38 -3.23 0.23
O 0.58 -2.22 -2.17
C 3.42 -2.14 0.19
C 0.87 0.05 -1.48
C 0.87 -1.97 0.17
H 0.57 -3.61 -0.77
H -1.73 -0.21 -2.18
C 2.18 -1.56 0.80
H -1.15 2.98 1.55
H 3.50 -1.87 -0.87
C 2.19 -0.73 1.85
H 0.91 0.22 -2.55
H 4.31 -1.80 0.71
O 0.73 -3.37 0.16
C -0.17 1.66 0.18
H 1.27 -0.36 2.28
C -2.71 1.12 -0.81
H 0.05 -1.51 0.74
C 0.77 -1.44 -1.26
F -4.86 2.03 0.67
H -3.70 0.91 -1.18
H 0.82 1.86 0.56
H 1.78 0.42 -1.02
C -3.73 2.73 0.82
F -3.92 3.92 0.22
C -1.61 0.50 -1.36
C -2.54 2.01 0.24

Nc1ccc(CO)cn1, C6H8N2O

Harmonic vibrations (cm^-1): 52, 110, 211, 273, 337, 371, 389, 417, 426, 501, 541, 610, 654, 758, 799, 840, 871, 949, 981, 990, 1034, 1058, 1091, 1155, 1205, 1256, 1301, 1337, 1354, 1363, 1420, 1445, 1517, 1541, 1620, 1640, 1668, 3024, 3095, 3156, 3181, 3197, 3585, 3704, 3831
Zero-point energy: 87.0 kcal/mol
Entropy at 298.15 K (vibrations below 60 cm^-1 counted as 60): 373.4 J/(mol K)
Rotational constants (GHz): 4.748, 0.974, 0.849

17
C6H8N2O
H 2.00 2.45 -2.04
H 2.51 0.42 -0.72
C 0.61 1.44 -0.94
H -1.01 -2.80 0.49
H -0.69 -1.26 2.81
C -1.23 0.39 -0.11
C -0.51 -0.72 0.32
C 0.87 -0.70 0.09
C -1.17 -1.86 1.03
N -0.70 1.44 -0.73
O -0.64 -2.09 2.33
C 1.44 0.38 -0.54
H -2.30 0.43 0.05
H 0.46 3.14 -1.99
H 1.48 -1.53 0.42
H -2.25 -1.69 1.07
N 1.14 2.57 -1.53